Calculated positions (Å) and forces (kcal/mol/Å, ±0.2), distorted molecules. Atoms in the order of the SMILES, hydrogens last

## C=C[C@@H](OC/C=C\[SiH3])[N+](=O)[O-]

Energy above the relaxed shape: 23.0 kcal/mol

Positions:
C1 -1.661 -0.346 3.048
C2 -0.543 -0.768 2.465
C3 -0.033 -0.197 1.180
O4 -0.781 0.864 0.762
C5 -0.549 1.243 -0.602
C6 -1.091 0.220 -1.548
C7 -0.364 -0.450 -2.454
Si8 1.384 -0.061 -2.609
N9 1.435 0.232 1.436
O10 2.216 -0.690 1.610
O11 1.704 1.416 1.448
H12 -2.252 0.445 2.614
H13 -1.996 -0.793 3.971
H14 0.062 -1.557 2.887
H15 0.089 -0.970 0.416
H16 0.514 1.430 -0.758
H17 -1.076 2.188 -0.715
H18 -2.157 0.034 -1.460
H19 -0.906 -1.147 -3.086
H20 1.788 0.844 -3.609
H21 2.193 -0.147 -1.461
H22 1.932 -1.543 -3.403

Forces:
C1 0.1 0.3 -0.4
C2 0.0 0.1 -0.3
C3 0.9 -1.4 0.1
O4 0.9 1.3 -2.4
C5 -5.9 0.1 2.0
C6 -10.9 -2.7 1.5
C7 -31.6 16.6 14.3
Si8 37.5 -108.1 -62.5
N9 0.5 -1.3 0.6
O10 -0.8 0.9 -0.1
O11 -0.1 0.4 -0.5
H12 -0.2 0.0 0.0
H13 -0.2 0.0 0.4
H14 0.2 -0.3 0.1
H15 -0.1 0.1 0.6
H16 1.6 1.7 1.1
H17 0.3 0.4 0.0
H18 -0.4 -0.4 2.8
H19 8.2 0.8 -1.5
H20 3.8 31.6 -13.4
H21 12.1 10.8 31.5
H22 -16.1 49.3 26.1

## O=C(CC(F)(F)F)/N=C/Oc1ccccc1

Energy above the relaxed shape: 3.8 kcal/mol

Positions:
O1 1.082 -1.622 3.019
C2 1.096 -0.704 2.234
C3 2.064 0.453 2.374
C4 1.373 1.775 2.598
F5 2.262 2.721 2.914
F6 0.492 1.701 3.604
F7 0.707 2.203 1.522
N8 0.296 -0.631 1.083
C9 -0.904 -1.015 1.234
O10 -1.791 -1.076 0.246
C11 -1.367 -0.703 -1.036
C12 -1.127 0.631 -1.326
C13 -0.780 0.974 -2.625
C14 -0.682 -0.004 -3.610
C15 -0.930 -1.335 -3.295
C16 -1.276 -1.694 -1.996
H17 2.709 0.263 3.227
H18 2.659 0.544 1.468
H19 -1.387 -1.354 2.273
H20 -1.201 1.375 -0.546
H21 -0.587 2.010 -2.868
H22 -0.414 0.270 -4.620
H23 -0.856 -2.097 -4.057
H24 -1.478 -2.720 -1.726

Forces:
O1 0.3 0.6 -0.2
C2 0.0 -1.1 0.2
C3 0.5 0.3 0.4
C4 -0.2 0.1 0.0
F5 0.2 0.1 0.2
F6 0.0 -0.1 -0.2
F7 0.0 0.0 0.0
N8 -2.3 -1.3 2.5
C9 -23.5 -15.9 49.3
O10 -0.5 -0.7 3.4
C11 0.8 0.6 -0.9
C12 -0.4 -0.3 1.0
C13 0.1 1.2 -0.4
C14 0.1 -0.4 0.0
C15 0.1 -0.3 -0.6
C16 -0.4 -0.1 0.7
H17 -0.3 0.2 -0.3
H18 0.1 0.0 -0.1
H19 25.3 17.8 -54.7
H20 0.1 -0.3 -0.3
H21 -0.1 -0.6 0.1
H22 0.1 0.1 -0.2
H23 0.0 0.2 0.1
H24 0.2 0.1 -0.1

## O=C(O)[C@@H]1COO1

Energy above the relaxed shape: 12.3 kcal/mol

Positions:
O1 1.584 -1.526 0.573
C2 0.445 -1.204 0.387
O3 -0.589 -1.750 1.025
C4 0.091 -0.108 -0.603
C5 0.310 1.292 -0.072
O6 -1.116 1.376 0.193
O7 -1.330 0.158 -0.648
H8 -1.391 -1.294 0.722
H9 0.573 -0.401 -1.778
H10 0.897 1.398 0.835
H11 0.605 2.014 -0.831

Forces:
O1 -0.1 0.3 0.9
C2 3.0 -1.8 -4.9
O3 -1.5 1.2 -0.4
C4 26.2 -16.9 -74.9
C5 1.5 0.9 -4.0
O6 0.4 -0.3 0.0
O7 3.6 -1.8 -1.6
H8 0.4 -0.5 0.2
H9 -33.5 19.8 83.9
H10 0.3 -0.6 -0.1
H11 -0.3 -0.2 1.0